Isomers (calculated, isolated molecules, 298.15 K, machine-learned potential, ±0.3 kcal/mol):

C13H13FN2O3S:

isomer                                 relative enthalpy (kcal/mol)
COc1ccc2nc(C)c(/C=C\S(N)(=O)=O)cc2c1F  4.5
COc1ccc2nc(C)c(/C=C/S(N)(=O)=O)cc2c1F  0.0

C7H12FNO2:

isomer                        relative enthalpy (kcal/mol)
CC(=O)N[C@@H]1CCC[C@H](F)O1   2.4
CC(=O)N[C@@H]1CCC[C@@H](F)O1  0.0